Computed positions (Å) and forces (kcal/mol/Å, ±0.2), a distorted molecule. Atoms in the order of the SMILES, hydrogens last

C=CC/C=C/OC[S@@](C)=O:

Energy above the relaxed shape: 240.2 kcal/mol

C1: at (-0.189, -0.031, -3.174); force (44.5, 69.2, 256.6)
C2: at (-0.959, -0.953, -2.870); force (-99.1, -127.0, 55.8)
C3: at (-1.414, -1.668, -1.443); force (-108.2, -2.7, -209.7)
C4: at (-0.966, -1.298, -0.308); force (219.0, 153.9, 237.5)
C5: at (-1.294, -0.344, 0.758); force (-48.7, -150.4, -213.3)
O6: at (-0.528, -0.065, 1.694); force (-258.5, 99.9, 80.0)
C7: at (0.623, -0.173, 1.896); force (359.7, -59.9, 100.0)
S8: at (1.735, 0.978, 1.100); force (-210.4, 49.9, -140.4)
C9: at (0.965, 2.482, 1.822); force (344.3, -6.8, 37.6)
O10: at (3.068, 0.776, 1.336); force (164.2, -21.4, 75.0)
H11: at (0.270, 0.296, -3.913); force (74.9, 64.1, -160.4)
H12: at (0.268, 0.456, -2.025); force (-20.1, -21.9, -79.1)
H13: at (-1.456, -1.484, -3.624); force (-15.8, -22.6, -25.9)
H14: at (-2.503, -1.505, -1.393); force (-8.0, -5.4, -13.7)
H15: at (-1.274, -2.704, -1.574); force (3.6, -30.7, -15.1)
H16: at (0.633, -1.289, -0.544); force (-83.4, -3.8, 23.0)
H17: at (-2.381, -0.340, 0.704); force (-2.2, 28.3, 37.9)
H18: at (1.122, -0.031, 2.972); force (-48.9, -9.5, -23.1)
H19: at (1.085, -1.113, 1.600); force (-0.6, -14.2, -4.9)
H20: at (1.731, 3.232, 1.202); force (-59.8, -28.5, 36.6)
H21: at (1.533, 2.442, 2.873); force (-46.8, 12.7, -36.4)
H22: at (0.056, 2.616, 1.728); force (-199.7, 26.9, -17.9)